# Calculated bond dissociation enthalpies (isolated molecules, 298.15 K, ±2 kJ/mol)

## C=Cc1nc(Nc2cnns2)c(C#N)s1

{"bond": "C-C", "radicals_formed": "vinyl radical ([CH]=C) + N#Cc1s[c]nc1Nc1cnns1", "bond_dissociation_enthalpy_kj_per_mol": 502.1}
{"bond": "C-N", "radicals_formed": "C=Cc1n[c]c(C#N)s1 + [NH]c1cnns1", "bond_dissociation_enthalpy_kj_per_mol": 398.0}
{"bond": "C-N", "radicals_formed": "C=Cc1nc([NH])c(C#N)s1 + [c]1cnns1", "bond_dissociation_enthalpy_kj_per_mol": 391.1}
{"bond": "C-C", "radicals_formed": "C=Cc1nc(Nc2cnns2)[c]s1 + [C]#N", "bond_dissociation_enthalpy_kj_per_mol": 559.8}
{"bond": "C-H", "radicals_formed": "[CH]=Cc1nc(Nc2cnns2)c(C#N)s1 + hydrogen atom ([H])", "bond_dissociation_enthalpy_kj_per_mol": 469.4}
{"bond": "C-H", "radicals_formed": "C=[C]c1nc(Nc2cnns2)c(C#N)s1 + hydrogen atom ([H])", "bond_dissociation_enthalpy_kj_per_mol": 426.3}
{"bond": "N-H", "radicals_formed": "C=Cc1nc([N]c2cnns2)c(C#N)s1 + hydrogen atom ([H])", "bond_dissociation_enthalpy_kj_per_mol": 343.2}
{"bond": "C-H", "radicals_formed": "C=Cc1nc(Nc2[c]nns2)c(C#N)s1 + hydrogen atom ([H])", "bond_dissociation_enthalpy_kj_per_mol": 488.2}

## CCNC(=O)CN

{"bond": "C-C", "radicals_formed": "methyl radical ([CH3]) + [CH2]NC(=O)CN", "bond_dissociation_enthalpy_kj_per_mol": 347.6}
{"bond": "C-N", "radicals_formed": "ethyl radical ([CH2]C) + [NH]C(=O)CN", "bond_dissociation_enthalpy_kj_per_mol": 406.5}
{"bond": "C-N", "radicals_formed": "CC[NH] + NC[C]=O", "bond_dissociation_enthalpy_kj_per_mol": 408.1}
{"bond": "C-C", "radicals_formed": "CCN[C]=O + [CH2]N", "bond_dissociation_enthalpy_kj_per_mol": 344.7}
{"bond": "C-N", "radicals_formed": "[CH2]C(=O)NCC + amino radical ([NH2])", "bond_dissociation_enthalpy_kj_per_mol": 352.5}
{"bond": "C-H", "radicals_formed": "[CH2]CNC(=O)CN + hydrogen atom ([H])", "bond_dissociation_enthalpy_kj_per_mol": 427.7}
{"bond": "C-H", "radicals_formed": "C[CH]NC(=O)CN + hydrogen atom ([H])", "bond_dissociation_enthalpy_kj_per_mol": 387.2}
{"bond": "N-H", "radicals_formed": "CC[N]C(=O)CN + hydrogen atom ([H])", "bond_dissociation_enthalpy_kj_per_mol": 454.1}
{"bond": "C-H", "radicals_formed": "CCNC(=O)[CH]N + hydrogen atom ([H])", "bond_dissociation_enthalpy_kj_per_mol": 366.2}
{"bond": "N-H", "radicals_formed": "CCNC(=O)C[NH] + hydrogen atom ([H])", "bond_dissociation_enthalpy_kj_per_mol": 416.8}

## C=CSC(C=C)c1ccncc1

{"bond": "C-S", "radicals_formed": "vinyl radical ([CH]=C) + C=CC([S])c1ccncc1", "bond_dissociation_enthalpy_kj_per_mol": 361.5}
{"bond": "C-S", "radicals_formed": "C=C[S] + C=C[CH]c1ccncc1", "bond_dissociation_enthalpy_kj_per_mol": 192.2}
{"bond": "C-C", "radicals_formed": "C=CS[CH]c1ccncc1 + vinyl radical ([CH]=C)", "bond_dissociation_enthalpy_kj_per_mol": 349.0}
{"bond": "C-C", "radicals_formed": "C=C[CH]SC=C + [c]1ccncc1", "bond_dissociation_enthalpy_kj_per_mol": 349.6}
{"bond": "C-H", "radicals_formed": "[CH]=CSC(C=C)c1ccncc1 + hydrogen atom ([H])", "bond_dissociation_enthalpy_kj_per_mol": 464.1}
{"bond": "C-H", "radicals_formed": "C=[C]SC(C=C)c1ccncc1 + hydrogen atom ([H])", "bond_dissociation_enthalpy_kj_per_mol": 435.2}
{"bond": "C-H", "radicals_formed": "C=CS[C](C=C)c1ccncc1 + hydrogen atom ([H])", "bond_dissociation_enthalpy_kj_per_mol": 318.7}
{"bond": "C-H", "radicals_formed": "C=[C]C(SC=C)c1ccncc1 + hydrogen atom ([H])", "bond_dissociation_enthalpy_kj_per_mol": 448.8}
{"bond": "C-H", "radicals_formed": "[CH]=CC(SC=C)c1ccncc1 + hydrogen atom ([H])", "bond_dissociation_enthalpy_kj_per_mol": 468.4}
{"bond": "C-H", "radicals_formed": "C=CSC(C=C)c1[c]cncc1 + hydrogen atom ([H])", "bond_dissociation_enthalpy_kj_per_mol": 474.0}
{"bond": "C-H", "radicals_formed": "C=CSC(C=C)c1c[c]ncc1 + hydrogen atom ([H])", "bond_dissociation_enthalpy_kj_per_mol": 450.0}

## CCc1ccc(SC)s1

{"bond": "C-C", "radicals_formed": "methyl radical ([CH3]) + [CH2]c1ccc(SC)s1", "bond_dissociation_enthalpy_kj_per_mol": 311.5}
{"bond": "C-C", "radicals_formed": "ethyl radical ([CH2]C) + CSc1cc[c]s1", "bond_dissociation_enthalpy_kj_per_mol": 445.1}
{"bond": "C-S", "radicals_formed": "CCc1cc[c]s1 + C[S]", "bond_dissociation_enthalpy_kj_per_mol": 380.5}
{"bond": "C-S", "radicals_formed": "CCc1ccc([S])s1 + methyl radical ([CH3])", "bond_dissociation_enthalpy_kj_per_mol": 254.4}
{"bond": "C-H", "radicals_formed": "[CH2]Cc1ccc(SC)s1 + hydrogen atom ([H])", "bond_dissociation_enthalpy_kj_per_mol": 425.7}
{"bond": "C-H", "radicals_formed": "C[CH]c1ccc(SC)s1 + hydrogen atom ([H])", "bond_dissociation_enthalpy_kj_per_mol": 350.0}
{"bond": "C-H", "radicals_formed": "CCc1[c]cc(SC)s1 + hydrogen atom ([H])", "bond_dissociation_enthalpy_kj_per_mol": 481.1}
{"bond": "C-H", "radicals_formed": "CCc1c[c]c(SC)s1 + hydrogen atom ([H])", "bond_dissociation_enthalpy_kj_per_mol": 484.6}
{"bond": "C-H", "radicals_formed": "[CH2]Sc1ccc(CC)s1 + hydrogen atom ([H])", "bond_dissociation_enthalpy_kj_per_mol": 395.7}

## CC(=O)NC1CCC(=O)C(C2CC2)C1

{"bond": "C-C", "radicals_formed": "methyl radical ([CH3]) + O=[C]NC1CCC(=O)C(C2CC2)C1", "bond_dissociation_enthalpy_kj_per_mol": 370.4}
{"bond": "C-N", "radicals_formed": "acetyl radical (C[C]=O) + [NH]C1CCC(=O)C(C2CC2)C1", "bond_dissociation_enthalpy_kj_per_mol": 405.0}
{"bond": "C-N", "radicals_formed": "CC([NH])=O + O=C1CC[CH]CC1C1CC1", "bond_dissociation_enthalpy_kj_per_mol": 402.4}
{"bond": "C-C", "radicals_formed": "CC(=O)NC1C[CH]C(=O)CC1 + [CH]1CC1", "bond_dissociation_enthalpy_kj_per_mol": 377.3}
{"bond": "C-H", "radicals_formed": "[CH2]C(=O)NC1CCC(=O)C(C2CC2)C1 + hydrogen atom ([H])", "bond_dissociation_enthalpy_kj_per_mol": 412.0}
{"bond": "N-H", "radicals_formed": "CC(=O)[N]C1CCC(=O)C(C2CC2)C1 + hydrogen atom ([H])", "bond_dissociation_enthalpy_kj_per_mol": 449.6}
{"bond": "C-H", "radicals_formed": "CC(=O)N[C]1CCC(=O)C(C2CC2)C1 + hydrogen atom ([H])", "bond_dissociation_enthalpy_kj_per_mol": 398.3}
{"bond": "C-H", "radicals_formed": "CC(=O)NC1[CH]CC(=O)C(C2CC2)C1 + hydrogen atom ([H])", "bond_dissociation_enthalpy_kj_per_mol": 415.1}
{"bond": "C-H", "radicals_formed": "CC(=O)NC1C[CH]C(=O)C(C2CC2)C1 + hydrogen atom ([H])", "bond_dissociation_enthalpy_kj_per_mol": 388.6}
{"bond": "C-H", "radicals_formed": "CC(=O)NC1CCC(=O)[C](C2CC2)C1 + hydrogen atom ([H])", "bond_dissociation_enthalpy_kj_per_mol": 358.8}
{"bond": "C-H", "radicals_formed": "CC(=O)NC1CCC(=O)C([C]2CC2)C1 + hydrogen atom ([H])", "bond_dissociation_enthalpy_kj_per_mol": 444.3}
{"bond": "C-H", "radicals_formed": "CC(=O)NC1CCC(=O)C(C2[CH]C2)C1 + hydrogen atom ([H])", "bond_dissociation_enthalpy_kj_per_mol": 455.7}
{"bond": "C-H", "radicals_formed": "CC(=O)NC1[CH]C(C2CC2)C(=O)CC1 + hydrogen atom ([H])", "bond_dissociation_enthalpy_kj_per_mol": 416.2}